Calculated conformers (gas phase, atoms numbered as in the SMILES, hydrogens last, machine-learned potential, ±0.1 kcal/mol):

**C=C(C)c1cccc(-c2ccc(N)cc2)c1**

conformer: shape, relative energy (kcal/mol)
- 1: C1-C2-C4-C5 29°; C7-C8-C9-C10 38°; C11-C12-N13-H27 -156°, 0.00
- 2: C1-C2-C4-C5 -27°; C7-C8-C9-C10 143°; C11-C12-N13-H27 28°, 0.01
- 3: C1-C2-C4-C5 148°; C7-C8-C9-C10 143°; C11-C12-N13-H27 157°, 0.02

**O/C=C/c1cccc(Cc2ccccc2)c1**

- 1: H17-O1-C2-C3 -3°; C2-C3-C4-C5 -22°; C7-C8-C9-C10 -131°; C8-C9-C10-C11 54°, 0.00
- 2: H17-O1-C2-C3 2°; C2-C3-C4-C5 18°; C7-C8-C9-C10 121°; C8-C9-C10-C11 -61°, 0.01
- 3: H17-O1-C2-C3 1°; C2-C3-C4-C5 -156°; C7-C8-C9-C10 119°; C8-C9-C10-C11 112°, 0.01
- 4: H17-O1-C2-C3 -1°; C2-C3-C4-C5 159°; C7-C8-C9-C10 -45°; C8-C9-C10-C11 109°, 0.17
- 5: H17-O1-C2-C3 2°; C2-C3-C4-C5 24°; C7-C8-C9-C10 51°; C8-C9-C10-C11 63°, 0.20

**O/C=C\c1cccc(Cc2ccccc2)c1**

- 1: H17-O1-C2-C3 -5°; C2-C3-C4-C5 141°; C7-C8-C9-C10 -118°; C8-C9-C10-C11 71°, 0.00
- 2: H17-O1-C2-C3 5°; C2-C3-C4-C5 41°; C7-C8-C9-C10 129°; C8-C9-C10-C11 123°, 0.58
- 3: H17-O1-C2-C3 6°; C2-C3-C4-C5 41°; C7-C8-C9-C10 -123°; C8-C9-C10-C11 -125°, 0.65
- 4: H17-O1-C2-C3 5°; C2-C3-C4-C5 43°; C7-C8-C9-C10 65°; C8-C9-C10-C11 67°, 0.66
- 5: H17-O1-C2-C3 -4°; C2-C3-C4-C5 138°; C7-C8-C9-C10 110°; C8-C9-C10-C11 114°, 0.66

**N[C@@H]1CCN(C(F)(F)F)C(=O)C1**

- 1: H13-N1-C2-C3 -66°; C4-N5-C6-F7 148°, 0.00
- 2: H13-N1-C2-C3 176°; C4-N5-C6-F7 -30°, 0.50
- 3: H13-N1-C2-C3 -172°; C4-N5-C6-F7 28°, 1.32
- 4: H13-N1-C2-C3 -57°; C4-N5-C6-F7 32°, 2.93
- 5: H13-N1-C2-C3 56°; C4-N5-C6-F7 156°, 3.99

**C=C(CO/C=C/N)B(O)O**

- 1: C1-C2-C3-O4 135°; C2-C3-O4-C5 179°; C3-O4-C5-C6 2°; C5-C6-N7-H17 134°; C1-C2-B8-O9 16°, 0.00
- 2: C1-C2-C3-O4 133°; C2-C3-O4-C5 -71°; C3-O4-C5-C6 -133°; C5-C6-N7-H17 15°; C1-C2-B8-O9 14°, 0.26
- 3: C1-C2-C3-O4 136°; C2-C3-O4-C5 174°; C3-O4-C5-C6 126°; C5-C6-N7-H17 -142°; C1-C2-B8-O9 -163°, 0.45

**F/C=C/[C@@H]1CCCCO[C@H]1Br**

- 1: C2-C3-C4-C5 -124°, 0.00
- 2: C2-C3-C4-C5 15°, 0.89
- 3: C2-C3-C4-C5 -113°, 2.50
- 4: C2-C3-C4-C5 120°, 3.08
- 5: C2-C3-C4-C5 -126°, 3.94